Geometry (computed, isolated molecules, Å, at the energy minimum):

O=C(C[SiH3])CC(F)(F)F, C4H7F3OSi:

16
O=C(C[SiH3])CC(F)(F)F
O 0.1539 -1.2036 -1.7552
C 0.0767 -0.4584 -0.8057
C -1.2278 0.0874 -0.3131
Si -1.9913 -1.0554 0.9792
C 1.3359 -0.0939 -0.0245
C 1.8591 1.2771 -0.3703
F 3.0211 1.5107 0.2465
F 1.0139 2.2499 0.0035
F 2.0634 1.4156 -1.6805
H -1.1000 1.0710 0.1378
H -1.9190 0.1561 -1.1521
H -2.3108 -2.3558 0.3690
H -3.2119 -0.4263 1.5125
H -1.0243 -1.2547 2.0776
H 1.1491 -0.1071 1.0487
H 2.1120 -0.8125 -0.2735

Rotational constants (GHz): 2.471, 0.728, 0.655

CO[SiH2]COc1ccccc1, C8H12O2Si:

23
CO[SiH2]COc1ccccc1
C -1.5460 0.4205 3.1991
O -2.2365 1.3731 2.4038
Si -1.4857 2.3241 1.3134
C -0.9122 1.3546 -0.1895
O 0.0802 0.4328 0.2593
C 0.6461 -0.3909 -0.6695
C 1.6146 -1.2706 -0.1833
C 2.2466 -2.1477 -1.0482
C 1.9231 -2.1602 -2.4045
C 0.9608 -1.2827 -2.8790
C 0.3149 -0.3927 -2.0201
H -1.2282 -0.4297 2.5969
H -0.6671 0.8664 3.6688
H -2.2256 0.0798 3.9753
H -2.4715 3.3203 0.8640
H -0.3018 2.9694 1.9184
H -0.4967 2.0307 -0.9462
H -1.7504 0.8207 -0.6501
H 1.8548 -1.2461 0.8700
H 2.9953 -2.8258 -0.6632
H 2.4174 -2.8456 -3.0771
H 0.6994 -1.2818 -3.9279
H -0.4316 0.2812 -2.4105

Rotational constants (GHz): 2.448, 0.431, 0.384

Nc1ccc(C(=O)CCC(=O)Br)cc1, C10H10BrNO2:

24
Nc1ccc(C(=O)CCC(=O)Br)cc1
N 1.0662 1.2672 4.2344
C 0.6488 0.9098 2.9631
C 1.5814 0.6287 1.9607
C 1.1579 0.3259 0.6767
C -0.2010 0.2949 0.3578
C -0.6975 -0.0209 -0.9995
O -1.8874 -0.0423 -1.2538
C 0.3156 -0.3059 -2.0960
C -0.3747 -0.6629 -3.3979
C -1.0484 -2.0036 -3.3139
O -0.9132 -2.8294 -2.4807
Br -2.2084 -2.3390 -4.8649
C -1.1296 0.5773 1.3647
C -0.7158 0.8826 2.6460
H 0.3870 1.1419 4.9646
H 1.9826 0.9492 4.4972
H 2.6381 0.6507 2.1927
H 1.9022 0.1115 -0.0770
H 0.9746 -1.1133 -1.7753
H 0.9386 0.5797 -2.2359
H -1.1268 0.0734 -3.6706
H 0.3354 -0.7270 -4.2241
H -2.1809 0.5486 1.1165
H -1.4445 1.1028 3.4152

Rotational constants (GHz): 2.193, 0.160, 0.155

C=CO[C@H](/C=C\C(N)=O)c1cccs1, C10H11NO2S:

25
C=CO[C@H](/C=C\C(N)=O)c1cccs1
C 2.0829 -2.1536 1.2961
C 0.9892 -2.0459 2.0513
O -0.1367 -1.3316 1.7963
C -0.1390 -0.5731 0.5874
C 0.7494 0.6315 0.7644
C 1.4589 1.2697 -0.1708
C 1.5328 0.8613 -1.5948
N 2.3662 1.6244 -2.3507
O 0.9058 -0.0707 -2.0740
C -1.5480 -0.1370 0.3356
C -2.1707 -0.0302 -0.8764
C -3.4844 0.5027 -0.7673
C -3.8224 0.7935 0.5234
S -2.5574 0.4172 1.6137
H 2.8832 -2.7824 1.6517
H 2.2092 -1.6533 0.3494
H 0.8933 -2.5603 2.9964
H 0.1887 -1.1837 -0.2511
H 0.7606 1.0188 1.7775
H 2.0228 2.1471 0.1207
H 2.4820 1.3835 -3.3172
H 2.9270 2.3517 -1.9531
H -1.6884 -0.3113 -1.8001
H -4.1491 0.6514 -1.6038
H -4.7560 1.1803 0.8954

Rotational constants (GHz): 0.787, 0.484, 0.345

O=C1OC[C@H]([C@H]2CO2)[C@H]1c1ccncc1, C11H11NO3:

26
O=C1OC[C@H]([C@H]2CO2)[C@H]1c1ccncc1
O 1.2606 1.5052 2.4153
C 0.6738 1.6704 1.3895
O 0.5668 2.8813 0.7953
C -0.2464 2.7871 -0.3817
C -0.2043 1.3163 -0.7980
C -1.4127 0.9401 -1.6097
C -2.1434 -0.3123 -1.4271
O -2.6500 0.9189 -0.8968
C -0.0716 0.6279 0.5533
C 0.5725 -0.7298 0.6129
C 0.6192 -1.4167 1.8244
C 1.2097 -2.6714 1.8690
N 1.7473 -3.2816 0.8081
C 1.6996 -2.6178 -0.3463
C 1.1296 -1.3572 -0.4956
H 0.1671 3.4641 -1.1232
H -1.2636 3.0897 -0.1310
H 0.6957 1.1469 -1.3925
H -1.4827 1.4229 -2.5796
H -2.7145 -0.7188 -2.2512
H -1.8032 -1.0232 -0.6854
H -1.0708 0.5672 1.0009
H 0.2126 -0.9758 2.7227
H 1.2526 -3.2172 2.8021
H 2.1344 -3.1183 -1.2020
H 1.1215 -0.8978 -1.4734

Rotational constants (GHz): 0.896, 0.505, 0.373

O=C1OC[C@H]([C@H]2CO2)[C@@H]1c1ccncc1, C11H11NO3:

26
O=C1OC[C@H]([C@H]2CO2)[C@@H]1c1ccncc1
O -1.0053 -2.6764 -0.4246
C -0.6211 -1.7164 -1.0232
O 0.1406 -1.8117 -2.1368
C 0.4560 -0.5039 -2.6469
C 0.2437 0.4603 -1.4866
C 1.4777 0.6456 -0.6365
C 2.5260 -0.3660 -0.5129
O 2.7098 0.7923 -1.3387
C -0.8909 -0.2464 -0.7235
C -1.0271 0.1077 0.7300
C -0.4489 -0.6394 1.7507
C -0.5763 -0.1959 3.0623
N -1.2240 0.9156 3.4177
C -1.7800 1.6240 2.4318
C -1.7117 1.2648 1.0923
H 1.4819 -0.5185 -3.0022
H -0.2155 -0.2858 -3.4762
H -0.0695 1.4385 -1.8506
H 1.3594 1.3400 0.1877
H 3.1335 -0.3848 0.3818
H 2.4388 -1.3016 -1.0511
H -1.8348 -0.0169 -1.2278
H 0.0727 -1.5612 1.5419
H -0.1376 -0.7677 3.8696
H -2.3078 2.5211 2.7286
H -2.1898 1.8826 0.3432

Rotational constants (GHz): 1.003, 0.476, 0.407